**Computed reaction energies (isolated molecules, 298.15 K, machine-learned potential, ±3 kJ/mol)**

reaction	type	reaction enthalpy (kJ/mol)
CN(C)c1[nH]nc(C(N)=O)c1[N+](=O)[O-] + water (O) = CN(C)c1cc(C(N)=O)n[nH]1 + nitric acid (O[N+](=O)[O-])	reverse of the nitration of the aromatic ring with nitric acid	85
CN(CCl)c1cc(C(N)=O)n[nH]1 + hydrogen chloride (Cl) = CN(C)c1cc(C(N)=O)n[nH]1 + chlorine (ClCl)	reverse of the chlorination of a saturated carbon	137
CN(C)c1[nH]nc(C(N)=O)c1Cl + hydrogen chloride (Cl) = CN(C)c1cc(C(N)=O)n[nH]1 + chlorine (ClCl)	reverse of the chlorination of the aromatic ring	96
CN(C)c1cc(C(=O)O)n[nH]1 + ammonia (N) = CN(C)c1cc(C(N)=O)n[nH]1 + water (O)	reverse of the hydrolysis of the C(=O)-N bond	-15
CN(C)c1[nH]nc(CN)c1[N+](=O)[O-] + water (O) = CN(C)c1cc(CN)n[nH]1 + nitric acid (O[N+](=O)[O-])	reverse of the nitration of the aromatic ring with nitric acid	119
CN(CCl)c1cc(CN)n[nH]1 + hydrogen chloride (Cl) = CN(C)c1cc(CN)n[nH]1 + chlorine (ClCl)	reverse of the chlorination of a saturated carbon	137
CN(C)c1cc(C(N)Cl)n[nH]1 + hydrogen chloride (Cl) = CN(C)c1cc(CN)n[nH]1 + chlorine (ClCl)	reverse of the chlorination of a saturated carbon	144
CN(C)c1[nH]nc(CN)c1Cl + hydrogen chloride (Cl) = CN(C)c1cc(CN)n[nH]1 + chlorine (ClCl)	reverse of the chlorination of the aromatic ring	109